Isomers of C10H10ClNO2 (calculated, isolated molecules, 298.15 K, from a machine-learned potential, ±0.6 kcal/mol):

| isomer | ΔH relative to the lowest isomer listed (kcal/mol) |
| --- | --- |
| CO/C=N/C(=O)Cc1ccc(Cl)cc1 | 9.8 |
| CC(=O)OCC(=N)c1ccc(Cl)cc1 | 0.0 |